Conformers of C=C(C)CN(C)/C=C\C=O (computed, gas phase, atoms numbered as in the SMILES, hydrogens last, machine-learned potential, ±0.4 kJ/mol):

| conformer | shape | relative energy (kJ/mol) |
| --- | --- | --- |
| 1 | C1-C2-C4-N5 -120°; C2-C4-N5-C6 66°; C4-N5-C7-C8 165°; C7-C8-C9-O10 180° | 0.0 |
| 2 | C1-C2-C4-N5 6°; C2-C4-N5-C6 78°; C4-N5-C7-C8 -177°; C7-C8-C9-O10 11° | 0.3 |
| 3 | C1-C2-C4-N5 2°; C2-C4-N5-C6 88°; C4-N5-C7-C8 5°; C7-C8-C9-O10 -177° | 1.4 |
| 4 | C1-C2-C4-N5 8°; C2-C4-N5-C6 79°; C4-N5-C7-C8 167°; C7-C8-C9-O10 179° | 1.5 |